Computed isomers of C7H10N2O3 (isolated molecules, 298.15 K, ±0.9 kJ/mol)

isomer	enthalpy above the lowest of these (kJ/mol)
CN(C)[C@H]1C(=O)NC(=O)[C@@H]1C=O	0
CN(C)[C@H]1C(=O)NC(=O)[C@H]1C=O	14